Effects of one substituent, computed (gas phase, 298.15 K, from a machine-learned potential, ±0.02 eV)

Bond dissociation enthalpy

substituent: molecule; product; bond dissociation enthalpy (eV)
- methylthio: C=CC(CC)OC(=O)CSC; C=C[CH]CC + CSCC([O])=O; 3.212
- H: C=CC(CC)OC(C)=O; C=C[CH]CC + CC([O])=O; 3.288
- ethyl: C=CC(CC)OC(=O)CCC; C=C[CH]CC + CCCC([O])=O; 3.300
- isopropyl: C=CC(CC)OC(=O)CC(C)C; C=C[CH]CC + CC(C)CC([O])=O; 3.301
- allyl: C=CCCC(=O)OC(C=C)CC; C=CCCC([O])=O + C=C[CH]CC; 3.308
- cyanomethyl: C=CC(CC)OC(=O)CCC#N; C=C[CH]CC + N#CCCC([O])=O; 3.418

Oxidation of the C(=O)-H group with hydrogen peroxide with OO

substituent: molecule; product; reaction enthalpy (eV)
- dimethylamino: CN(C)C(C=O)CO; CN(C)C(CO)C(=O)O + O; -3.891
- acetyl: CC(=O)C(C=O)CO; CC(=O)C(CO)C(=O)O + O; -3.860
- H: O=CCCO; O=C(O)CCO + O; -3.859
- methyl: CC(C=O)CO; CC(CO)C(=O)O + O; -3.854
- carboxymethyl: O=CC(CO)CC(=O)O; O=C(O)CC(CO)C(=O)O + O; -3.844
- 4-pyridyl: O=CC(CO)c1ccncc1; O=C(O)C(CO)c1ccncc1 + O; -3.825
- 2-hydroxyethyl: O=CC(CO)CCO; O=C(O)C(CO)CCO + O; -3.804
- fluoro: O=CC(F)CO; O=C(O)C(F)CO + O; -3.778

Proton affinity

substituent: molecule; product; proton affinity (eV)
- carboxy: CC(=O)OCNc1cccc(C(=O)O)c1; CC(=O)OC[NH2+]c1cccc(C(=O)O)c1; 9.237
- ethynyl: C#Cc1cccc(NCOC(C)=O)c1; C#Cc1cccc([NH2+]COC(C)=O)c1; 9.304
- acetyl: CC(=O)OCNc1cccc(C(C)=O)c1; CC(=O)OC[NH2+]c1cccc(C(C)=O)c1; 9.324
- mercapto: CC(=O)OCNc1cccc(S)c1; CC(=O)OC[NH2+]c1cccc(S)c1; 9.329
- vinyl: C=Cc1cccc(NCOC(C)=O)c1; C=Cc1cccc([NH2+]COC(C)=O)c1; 9.401
- acetoxy: CC(=O)OCNc1cccc(OC(C)=O)c1; CC(=O)OC[NH2+]c1cccc(OC(C)=O)c1; 9.443
- phenyl: CC(=O)OCNc1cccc(-c2ccccc2)c1; CC(=O)OC[NH2+]c1cccc(-c2ccccc2)c1; 9.447
- amino: CC(=O)OCNc1cccc(N)c1; CC(=O)OC[NH2+]c1cccc(N)c1; 9.527